Enthalpies of isomers, computed (isolated molecules, 298.15 K, ±0.2 kcal/mol)

C8H13BrN2O2:

| isomer | relative enthalpy (kcal/mol) |
| --- | --- |
| CC(=O)N[C@@H]1CCN[C@H](C=O)[C@@H]1Br | 0.0 |
| CC(=O)N[C@@H]1CCN[C@@H](C=O)[C@@H]1Br | 0.2 |
| CC(=O)N[C@@H]1CCN[C@H](C=O)[C@H]1Br | 1.3 |
| CC(=O)N[C@@H]1CCN[C@@H](C=O)[C@H]1Br | 2.9 |

C11H19F2NO2S:

| isomer | relative enthalpy (kcal/mol) |
| --- | --- |
| CS(=O)(=O)[C@@H]1CC[C@H](C(F)F)C[C@@H]2NCC[C@H]21 | 0.0 |
| CS(=O)(=O)[C@@H]1CC[C@@H](C(F)F)C[C@@H]2NCC[C@@H]21 | 0.5 |
| CS(=O)(=O)[C@@H]1CC[C@H](C(F)F)C[C@H]2NCC[C@@H]12 | 2.6 |
| CS(=O)(=O)[C@@H]1CC[C@H](C(F)F)C[C@@H]2NCC[C@@H]21 | 2.9 |